Reaction enthalpies from bond strengths, computed (gas phase, 298.15 K, bond dissociation enthalpies in kJ/mol, from a machine-learned potential, ±1.8 kJ/mol)

N=C(O)CCl + hydrogen fluoride (F) -> N=C(O)CF + hydrogen chloride (Cl): ΔH 20.6 kJ/mol
  broken: C-Cl in N=C(O)CCl 319.1, F-H in hydrogen fluoride (F) 570.3
  formed: C-F in N=C(O)CF 437.7, Cl-H in hydrogen chloride (Cl) 431.1